**Calculated deprotonation enthalpies (gas phase, 298.15 K, ±2 kJ/mol)**

CC(=O)NC1CCC(F)C1

| ion formed | atom | deprotonation enthalpy (kJ/mol) |
| --- | --- | --- |
| CC(=O)[N-]C1CCC(F)C1 | N | 1487.0 |
| [CH2-]C(=O)NC1CCC(F)C1 | C | 1564.2 |

CC(=O)NC1CCC(N)C1

| ion formed | atom | deprotonation enthalpy (kJ/mol) |
| --- | --- | --- |
| CC(=O)[N-]C1CCC(N)C1 | N | 1507.6 |
| [CH2-]C(=O)NC1CCC(N)C1 | C | 1580.5 |